Reaction enthalpies from bond strengths (calculated, isolated molecules, 298.15 K, bond dissociation enthalpies in kJ/mol, machine-learned potential, ±2 kJ/mol):

COC(=O)c1cc(N(C)C)n[nH]1 + chlorine, ClCl → hydrogen chloride, Cl + CN(C)c1cc(C(=O)OCCl)[nH]n1; broken H-C in COC(=O)c1cc(N(C)C)n[nH]1 416, Cl-Cl in chlorine, ClCl 242; formed H-Cl in hydrogen chloride, Cl 431, C-Cl in CN(C)c1cc(C(=O)OCCl)[nH]n1 343; ΔH 658 - 774 = -116 kJ/mol

COC(=O)c1cc(OC(C)=O)n[nH]1 + methane, C → methyl acetate, COC(C)=O + COC(=O)c1ccn[nH]1; broken O-C in COC(=O)c1cc(OC(C)=O)n[nH]1 437, C-H in methane, C 438; formed O-C in methyl acetate, COC(C)=O 365, C-H in COC(=O)c1ccn[nH]1 494; ΔH 875 - 859 = 16 kJ/mol

COC(=O)c1ccn[nH]1 + chlorine, ClCl → O=C(OCCl)c1ccn[nH]1 + hydrogen chloride, Cl; broken C-H in COC(=O)c1ccn[nH]1 416, Cl-Cl in chlorine, ClCl 242; formed C-Cl in O=C(OCCl)c1ccn[nH]1 343, H-Cl in hydrogen chloride, Cl 431; ΔH 658 - 774 = -116 kJ/mol

COCc1cc(-c2ccc(C(F)(F)F)cc2)[nH]n1 + chlorine, ClCl → hydrogen chloride, Cl + COCc1n[nH]c(-c2ccc(C(F)(F)F)cc2)c1Cl; broken H-C in COCc1cc(-c2ccc(C(F)(F)F)cc2)[nH]n1 505, Cl-Cl in chlorine, ClCl 242; formed H-Cl in hydrogen chloride, Cl 431, C-Cl in COCc1n[nH]c(-c2ccc(C(F)(F)F)cc2)c1Cl 424; ΔH 747 - 855 = -108 kJ/mol